Bonds broken and formed, calculated (gas phase, 298.15 K, bond dissociation enthalpies in kcal/mol, machine-learned potential, ±0.5 kcal/mol)

CNc1[nH]cnc1C + S → CS + CNc1cnc[nH]1: ΔH 8.2 kcal/mol
  broken: C-C in CNc1[nH]cnc1C 109.3, S-H in S 90.9
  formed: C-S in CS 74.4, C-H in CNc1cnc[nH]1 117.6